Conformers of CP(C)[C@H]1CC[C@@H](CC#N)CC1, calculated (isolated molecules, atoms numbered as in the SMILES, hydrogens last, from a machine-learned potential, ±0.1 kcal/mol):

conformer,shape,ΔE (kcal/mol)
1,C1-P2-C4-C5 168°; C6-C7-C8-C9 -61°; P2 on C4 axial; C8 on C7 equatorial,0.00
2,C1-P2-C4-C5 -47°; C6-C7-C8-C9 -60°; P2 on C4 equatorial; C8 on C7 axial,1.49
3,C1-P2-C4-C5 -48°; C6-C7-C8-C9 -176°; P2 on C4 equatorial; C8 on C7 axial,1.61
4,C1-P2-C4-C5 -180°; C6-C7-C8-C9 64°; P2 on C4 equatorial; C8 on C7 axial,2.89
5,C1-P2-C4-C5 -100°; C6-C7-C8-C9 -177°; P2 on C4 axial; C8 on C7 equatorial,3.08